**Acidities (computed, gas phase, 298.15 K, ±0.5 kcal/mol)**

**NC(=O)CNC(=O)OCC=O**

| ion formed | atom | deprotonation enthalpy (kcal/mol) |
| --- | --- | --- |
| NC(=O)C[N-]C(=O)OCC=O | N | 341.4 |
| NC(=O)CNC(=O)O[CH-]C=O | C | 342.9 |
| [NH-]C(=O)CNC(=O)OCC=O | N | 345.5 |
| NC(=O)[CH-]NC(=O)OCC=O | C | 360.0 |

**NC(=O)CNC(=O)OCCl**

| ion formed | atom | deprotonation enthalpy (kcal/mol) |
| --- | --- | --- |
| NC(=O)C[N-]C(=O)OCCl | N | 340.1 |
| [NH-]C(=O)CNC(=O)OCCl | N | 347.3 |
| NC(=O)[CH-]NC(=O)OCCl | C | 361.8 |

**NC(=O)CNC(=O)OCF**

| ion formed | atom | deprotonation enthalpy (kcal/mol) |
| --- | --- | --- |
| NC(=O)C[N-]C(=O)OCF | N | 342.0 |
| [NH-]C(=O)CNC(=O)OCF | N | 347.9 |
| NC(=O)[CH-]NC(=O)OCF | C | 359.9 |

**NC(=O)COC(=O)NCC(=O)O**

| ion formed | atom | deprotonation enthalpy (kcal/mol) |
| --- | --- | --- |
| NC(=O)COC(=O)NCC(=O)[O-] | O | 322.9 |
| NC(=O)COC(=O)[N-]CC(=O)O | N | 332.6 |
| [NH-]C(=O)COC(=O)NCC(=O)O | N | 343.2 |
| NC(=O)COC(=O)N[CH-]C(=O)O | C | 345.0 |
| NC(=O)[CH-]OC(=O)NCC(=O)O | C | 364.5 |

**NC(=O)COC(=O)NCC(F)(F)F**

| ion formed | atom | deprotonation enthalpy (kcal/mol) |
| --- | --- | --- |
| NC(=O)COC(=O)[N-]CC(F)(F)F | N | 337.3 |
| [NH-]C(=O)COC(=O)NCC(F)(F)F | N | 348.6 |
| NC(=O)[CH-]OC(=O)NCC(F)(F)F | C | 358.6 |

**NC(=O)COC(=O)NCC1CC1**

| ion formed | atom | deprotonation enthalpy (kcal/mol) |
| --- | --- | --- |
| NC(=O)COC(=O)[N-]CC1CC1 | N | 348.5 |
| [NH-]C(=O)COC(=O)NCC1CC1 | N | 353.6 |
| NC(=O)[CH-]OC(=O)NCC1CC1 | C | 373.3 |

**NC(=O)COC(=O)NCC=O**

| ion formed | atom | deprotonation enthalpy (kcal/mol) |
| --- | --- | --- |
| NC(=O)COC(=O)N[CH-]C=O | C | 338.0 |
| NC(=O)COC(=O)[N-]CC=O | N | 341.1 |
| [NH-]C(=O)COC(=O)NCC=O | N | 349.1 |
| NC(=O)[CH-]OC(=O)NCC=O | C | 370.4 |

**NC(=O)COC(=O)NCS**

| ion formed | atom | deprotonation enthalpy (kcal/mol) |
| --- | --- | --- |
| NC(=O)COC(=O)NC[S-] | S | 337.5 |
| NC(=O)COC(=O)[N-]CS | N | 340.6 |
| [NH-]C(=O)COC(=O)NCS | N | 343.7 |
| NC(=O)[CH-]OC(=O)NCS | C | 369.8 |